**Vibrations, calculated (gas phase, harmonic)**

CCOc1nc(NN)cc(C(F)F)n1, C7H10F2N4O:

Harmonic vibrations (cm^-1): 31, 64, 87, 101, 113, 149, 152, 168, 217, 234, 248, 269, 305, 334, 401, 436, 477, 523, 577, 615, 654, 724, 728, 803, 817, 820, 854, 910, 959, 992, 1028, 1060, 1112, 1122, 1152, 1173, 1183, 1188, 1244, 1295, 1306, 1365, 1375, 1379, 1390, 1415, 1432, 1476, 1495, 1498, 1507, 1531, 1538, 1625, 1662, 1714, 3053, 3063, 3107, 3119, 3134, 3142, 3229, 3472, 3545, 3651
Zero-point energy: 116.6 kcal/mol
Entropy at 298.15 K (vibrations below 60 cm^-1 counted as 60): 492.8 J/(mol K)
Rotational constants (GHz): 0.661, 0.536, 0.308

CCOc1nc(O)ccc1CCC(=O)c1csnn1, C12H13N3O3S:

Harmonic vibrations (cm^-1): 15, 23, 39, 58, 76, 82, 108, 132, 147, 167, 210, 242, 254, 275, 288, 335, 354, 398, 413, 468, 486, 495, 506, 523, 545, 560, 602, 621, 656, 699, 743, 756, 784, 785, 794, 822, 825, 831, 892, 906, 921, 958, 975, 985, 1015, 1033, 1063, 1079, 1118, 1146, 1153, 1187, 1196, 1220, 1228, 1247, 1298, 1300, 1308, 1315, 1330, 1355, 1372, 1384, 1402, 1428, 1476, 1482, 1494, 1498, 1505, 1510, 1512, 1528, 1650, 1665, 1743, 3049, 3055, 3058, 3078, 3104, 3106, 3130, 3137, 3147, 3179, 3230, 3266, 3798
Zero-point energy: 153.4 kcal/mol
Entropy at 298.15 K (vibrations below 60 cm^-1 counted as 60): 567.1 J/(mol K)
Rotational constants (GHz): 0.388, 0.321, 0.299

CCOc1nc(O[C@H](N(C)C)C(F)(F)C(=O)O)nnc1[Si](C)(C)C, C13H22F2N4O4Si:

Harmonic vibrations (cm^-1): 15, 19, 31, 38, 53, 57, 69, 80, 93, 98, 107, 133, 142, 148, 158, 163, 165, 181, 189, 202, 208, 210, 225, 239, 243, 262, 262, 267, 306, 324, 328, 348, 353, 370, 395, 444, 447, 474, 480, 544, 609, 635, 639, 647, 684, 706, 710, 714, 738, 744, 772, 774, 777, 787, 817, 825, 870, 870, 872, 886, 890, 918, 967, 1002, 1062, 1065, 1070, 1082, 1103, 1127, 1129, 1150, 1170, 1173, 1185, 1207, 1237, 1239, 1286, 1289, 1297, 1306, 1310, 1319, 1325, 1364, 1378, 1411, 1429, 1438, 1453, 1454, 1457, 1462, 1464, 1467, 1474, 1478, 1484, 1492, 1496, 1506, 1506, 1512, 1524, 1528, 1531, 1563, 1598, 1862, 3015, 3030, 3030, 3034, 3035, 3052, 3070, 3106, 3109, 3111, 3111, 3115, 3118, 3119, 3122, 3124, 3127, 3136, 3142, 3149, 3167, 3179
Zero-point energy: 226.4 kcal/mol
Entropy at 298.15 K (vibrations below 60 cm^-1 counted as 60): 755.4 J/(mol K)
Rotational constants (GHz): 0.386, 0.106, 0.099

CCOc1nc(OCN2[C@H](S)N[C@H](F)[C@H]2C)c2c(c1F)CCNC2, C15H22F2N4O2S:

Harmonic vibrations (cm^-1): 13, 19, 36, 43, 47, 69, 86, 102, 108, 132, 136, 148, 162, 175, 229, 240, 249, 254, 259, 287, 291, 303, 309, 322, 331, 341, 354, 399, 412, 422, 462, 473, 512, 519, 553, 575, 588, 622, 648, 687, 696, 703, 726, 750, 762, 799, 818, 821, 847, 875, 889, 897, 920, 939, 960, 965, 985, 1019, 1031, 1044, 1064, 1078, 1093, 1110, 1128, 1138, 1144, 1148, 1167, 1177, 1186, 1188, 1200, 1209, 1251, 1256, 1264, 1282, 1295, 1302, 1309, 1338, 1346, 1358, 1361, 1368, 1372, 1389, 1391, 1392, 1398, 1412, 1417, 1427, 1451, 1469, 1472, 1481, 1491, 1494, 1497, 1498, 1501, 1503, 1504, 1508, 1520, 1532, 1636, 1670, 2708, 3006, 3015, 3027, 3030, 3040, 3041, 3050, 3052, 3084, 3084, 3091, 3093, 3099, 3100, 3119, 3123, 3131, 3132, 3141, 3508, 3598
Zero-point energy: 235.6 kcal/mol
Entropy at 298.15 K (vibrations below 60 cm^-1 counted as 60): 677.4 J/(mol K)
Rotational constants (GHz): 0.296, 0.126, 0.099

CCOc1nc(OCN2[C@H](S)N[C@@H](F)[C@H]2C)c2c(c1F)CCNC2, C15H22F2N4O2S:

Harmonic vibrations (cm^-1): 13, 19, 30, 43, 50, 82, 90, 91, 102, 117, 134, 146, 164, 208, 225, 231, 238, 256, 258, 276, 285, 295, 312, 321, 326, 334, 359, 388, 407, 446, 462, 469, 505, 537, 560, 578, 587, 599, 660, 678, 692, 703, 739, 758, 760, 772, 818, 820, 860, 874, 886, 895, 932, 934, 954, 959, 966, 997, 1018, 1020, 1037, 1072, 1080, 1092, 1124, 1127, 1146, 1156, 1165, 1171, 1183, 1187, 1198, 1221, 1252, 1264, 1266, 1291, 1302, 1308, 1336, 1341, 1356, 1359, 1366, 1370, 1371, 1384, 1385, 1390, 1397, 1408, 1426, 1430, 1452, 1466, 1471, 1481, 1490, 1494, 1494, 1498, 1500, 1503, 1506, 1508, 1513, 1531, 1636, 1667, 2704, 3003, 3010, 3021, 3029, 3040, 3049, 3050, 3052, 3076, 3084, 3087, 3093, 3099, 3119, 3121, 3133, 3137, 3141, 3148, 3506, 3611
Zero-point energy: 235.5 kcal/mol
Entropy at 298.15 K (vibrations below 60 cm^-1 counted as 60): 678.1 J/(mol K)
Rotational constants (GHz): 0.294, 0.130, 0.105

CCOc1nc(OCN2[C@@H](C)[C@@H](F)N[C@H]2S)c2c(c1F)CCNC2, C15H22F2N4O2S:

Harmonic vibrations (cm^-1): 13, 20, 40, 44, 64, 69, 81, 94, 103, 118, 134, 169, 183, 186, 221, 226, 236, 256, 267, 288, 298, 301, 321, 332, 345, 372, 400, 416, 426, 444, 459, 470, 501, 518, 529, 555, 576, 587, 626, 684, 698, 706, 730, 743, 758, 774, 802, 814, 862, 871, 879, 906, 913, 943, 956, 960, 978, 992, 1014, 1019, 1038, 1066, 1077, 1090, 1121, 1124, 1142, 1154, 1160, 1172, 1178, 1199, 1200, 1229, 1254, 1265, 1267, 1294, 1298, 1331, 1338, 1345, 1350, 1361, 1363, 1372, 1375, 1377, 1390, 1393, 1400, 1409, 1418, 1426, 1444, 1469, 1471, 1481, 1485, 1491, 1494, 1496, 1498, 1501, 1507, 1509, 1517, 1524, 1635, 1665, 2701, 2945, 2965, 3012, 3030, 3039, 3048, 3054, 3079, 3085, 3095, 3096, 3100, 3108, 3125, 3128, 3130, 3148, 3152, 3179, 3511, 3650
Zero-point energy: 235.6 kcal/mol
Entropy at 298.15 K (vibrations below 60 cm^-1 counted as 60): 675.3 J/(mol K)
Rotational constants (GHz): 0.288, 0.143, 0.116